## Calculated reaction enthalpies from bond strengths (gas phase, 298.15 K, bond dissociation enthalpies in kJ/mol, ±3 kJ/mol)

CN(C)CS(=O)(=O)NCc1ccccc1 + ClCl -> CN(C)CS(=O)(=O)NCCl + Clc1ccccc1: ΔH -88 kJ/mol
  broken: C-C in CN(C)CS(=O)(=O)NCc1ccccc1 410, Cl-Cl in ClCl 242
  formed: C-Cl in CN(C)CS(=O)(=O)NCCl 335, C-Cl in Clc1ccccc1 405